## Geometry and vibrations, computed (isolated molecules, Å, at the energy minimum)

### C[S@@](=O)/C=C/C(=O)OCc1cccs1, C9H10O3S2

24
C[S@@](=O)/C=C/C(=O)OCc1cccs1 C9H10O3S2
H 2.506 0.381 1.482
O -0.927 1.575 -0.129
H -2.165 -1.190 1.742
H 5.476 -0.486 -0.978
H -2.855 2.132 -0.051
H -4.273 -2.599 -1.786
H 3.754 -0.950 -1.115
C -3.236 -2.278 0.128
S -3.571 -0.293 -1.440
C -2.656 -1.159 0.781
H 4.578 -0.984 0.481
C -3.771 -1.952 -1.087
O 3.788 1.819 -1.566
H -2.228 1.474 1.479
C -2.764 -0.006 0.050
C 1.379 1.329 -0.043
O -0.072 0.528 1.677
H 1.406 1.853 -0.989
C 0.076 1.085 0.616
C 4.508 -0.486 -0.484
C 2.499 0.893 0.527
H -3.260 -3.275 0.539
C -2.253 1.349 0.399
S 4.060 1.240 -0.235

Vibrational wavenumbers, cm⁻¹: 21, 31, 35, 73, 97, 118, 143, 190, 213, 230, 248, 273, 331, 358, 387, 441, 497, 526, 571, 629, 686, 700, 712, 716, 733, 764, 771, 860, 867, 876, 918, 927, 955, 978, 989, 998, 1019, 1067, 1100, 1128, 1160, 1205, 1248, 1263, 1319, 1322, 1332, 1400, 1407, 1454, 1472, 1473, 1491, 1578, 1670, 1772, 3046, 3095, 3153, 3156, 3162, 3182, 3204, 3218, 3231, 3255
Zero-point energy: 463.2 kJ/mol
Entropy at 298.15 K (vibrations below 60 cm^-1 counted as 60): 509.4 J/(mol K)
Rotational constants (GHz): 1.209, 0.203, 0.200

### COc1ccc(C(=O)O)cc1O, C8H8O4

20
COc1ccc(C(=O)O)cc1O C8H8O4
H -0.712 -4.720 -0.427
C -0.150 -3.123 0.340
H 0.902 -1.356 1.981
C 0.555 0.504 0.954
C 0.612 3.282 0.491
C -0.109 -1.661 0.128
O 0.293 -3.694 1.306
H 0.519 4.285 0.092
O -1.120 0.883 -2.275
O 0.009 2.423 -0.462
C -0.593 0.300 -1.169
C -0.654 -1.070 -1.017
H 1.666 3.035 0.622
C 0.490 -0.877 1.106
H -0.978 1.832 -2.196
H 0.098 3.217 1.450
H -1.122 -1.668 -1.783
O -0.743 -3.788 -0.675
C 0.015 1.091 -0.182
H 1.023 1.107 1.716

Vibrational wavenumbers, cm⁻¹: 57, 73, 125, 166, 205, 236, 252, 319, 346, 377, 449, 461, 469, 531, 555, 605, 619, 620, 724, 738, 778, 778, 837, 915, 954, 962, 1070, 1105, 1146, 1185, 1193, 1209, 1238, 1273, 1305, 1324, 1384, 1400, 1482, 1498, 1506, 1518, 1558, 1643, 1670, 1794, 3033, 3107, 3167, 3212, 3226, 3227, 3782, 3793
Zero-point energy: 401.9 kJ/mol
Entropy at 298.15 K (vibrations below 60 cm^-1 counted as 60): 427.2 J/(mol K)
Rotational constants (GHz): 2.121, 0.549, 0.437

### CC(=O)N[N@@]1C[C@@H]1O, C4H8N2O2

16
CC(=O)N[N@@]1C[C@@H]1O C4H8N2O2
N 0.078 -0.904 0.795
H 2.237 2.370 -0.546
N 0.139 0.491 0.535
H 0.931 2.711 -1.677
H 0.055 -2.696 -1.192
H 0.668 2.920 0.069
H 0.373 1.027 1.355
C 1.159 2.316 -0.691
C -1.245 -1.321 1.339
C -0.923 -1.534 -0.073
H -1.373 -0.868 -0.797
O 0.893 0.102 -1.571
C 0.742 0.869 -0.641
H -1.948 -0.538 1.585
O -0.622 -2.797 -0.516
H -1.166 -2.150 2.024

Vibrational wavenumbers, cm⁻¹: 72, 102, 111, 149, 308, 345, 362, 418, 464, 512, 544, 623, 658, 819, 846, 927, 957, 1022, 1056, 1061, 1106, 1131, 1175, 1209, 1267, 1290, 1337, 1404, 1448, 1476, 1492, 1508, 1511, 1756, 3056, 3134, 3147, 3161, 3171, 3254, 3603, 3801
Zero-point energy: 339.7 kJ/mol
Entropy at 298.15 K (vibrations below 60 cm^-1 counted as 60): 378.0 J/(mol K)
Rotational constants (GHz): 4.536, 1.369, 1.109

### CC(=O)N[N@@]1C[C@H]1O, C4H8N2O2

16
CC(=O)N[N@@]1C[C@H]1O C4H8N2O2
H 1.610 0.517 -1.075
C 0.938 1.345 -1.238
H -0.151 -0.884 -1.622
N -0.262 1.429 -0.370
H -0.826 -0.852 2.737
O 0.731 -1.353 -0.117
H 0.767 -1.615 2.580
C -0.400 0.998 -1.776
O -0.751 -0.284 -2.097
H -0.939 0.839 1.415
H -0.946 1.712 -2.374
N -0.422 0.467 0.641
C -0.185 -1.440 2.084
H 1.392 2.305 -1.438
H -0.646 -2.406 1.894
C 0.089 -0.779 0.758

Vibrational wavenumbers, cm⁻¹: 75, 100, 185, 226, 264, 354, 419, 477, 481, 595, 631, 665, 726, 785, 805, 910, 981, 1011, 1060, 1078, 1095, 1136, 1173, 1196, 1283, 1352, 1375, 1412, 1478, 1483, 1497, 1503, 1538, 1712, 3061, 3142, 3146, 3154, 3193, 3249, 3588, 3664
Zero-point energy: 342.5 kJ/mol
Entropy at 298.15 K (vibrations below 60 cm^-1 counted as 60): 366.9 J/(mol K)
Rotational constants (GHz): 4.024, 1.571, 1.388